A distorted molecule, calculated positions (Å) and forces (eV/Å, ±0.009). Atoms in the order of the SMILES, hydrogens last

## O=C(Cc1ccccc1)/N=C/CO

Energy above the relaxed shape: 8.609 eV

atom x y z Fx Fy Fz
O1 -2.317 2.113 0.133 6.248 -1.932 -3.653
C2 -1.259 1.601 -0.552 -4.549 2.433 5.674
C3 -1.457 0.459 -1.395 1.056 -1.215 -3.595
C4 -0.930 -0.812 -0.869 4.947 -2.179 2.599
C5 -1.495 -1.455 0.292 -7.918 12.542 -6.338
C6 -1.190 -2.459 0.895 6.685 -12.600 6.679
C7 0.196 -3.101 0.519 -1.416 3.016 -0.678
C8 0.948 -2.285 -0.516 3.087 -9.539 4.917
C9 0.500 -1.275 -1.143 -7.432 4.735 -1.109
N10 0.136 1.895 -0.255 -11.630 -0.122 -23.664
C11 0.557 1.969 0.718 9.283 -2.049 26.882
C12 2.016 2.256 1.167 -3.834 6.509 -2.458
O13 2.631 3.030 0.038 -3.504 -1.795 -0.313
H14 -0.858 0.660 -2.358 -1.122 -0.283 1.032
H15 -2.468 0.172 -1.610 -0.781 1.068 -0.259
H16 -2.651 -0.867 0.612 3.391 -1.737 -0.838
H17 -1.758 -2.937 1.795 1.022 1.033 -1.956
H18 0.638 -4.026 1.026 -0.804 1.609 -0.935
H19 1.949 -2.826 -0.809 -1.802 1.487 0.533
H20 0.958 -0.857 -1.953 1.428 1.194 -1.821
H21 -0.075 1.507 1.768 1.255 1.436 -2.266
H22 2.511 1.485 1.521 2.520 -4.125 0.824
H23 1.822 2.886 2.087 0.593 -0.013 -1.067
H24 1.794 2.946 -0.636 3.277 0.532 1.813